**Bond dissociation enthalpies, computed (gas phase, 298.15 K, ±0.5 kcal/mol)**

COCC(=O)Nc1cccc(S)c1:

bond  radicals formed                 bond dissociation enthalpy (kcal/mol)
S-H   COCC(=O)Nc1cccc([S])c1 + [H]    80.7
C-O   C[O] + [CH2]C(=O)Nc1cccc(S)c1   83.1
C-O   [CH3] + [O]CC(=O)Nc1cccc(S)c1   84.0
C-C   [CH2]OC + O=[C]Nc1cccc(S)c1     85.8
C-N   COC[C]=O + [NH]c1cccc(S)c1      87.0
C-S   COCC(=O)Nc1c[c]ccc1 + [SH]      88.0
C-H   CO[CH]C(=O)Nc1cccc(S)c1 + [H]   88.9
C-H   [CH2]OCC(=O)Nc1cccc(S)c1 + [H]  97.4
N-H   COCC(=O)[N]c1cccc(S)c1 + [H]    101.0
C-H   COCC(=O)Nc1c[c]cc(S)c1 + [H]    112.8
C-H   COCC(=O)Nc1[c]c(S)ccc1 + [H]    113.3
C-H   COCC(=O)Nc1[c]ccc(S)c1 + [H]    114.0
C-H   COCC(=O)Nc1cc[c]c(S)c1 + [H]    114.0
C-N   COCC([NH])=O + Sc1c[c]ccc1      114.4

COc1ccc(C(C)=S)cc1:

bond  radicals formed               bond dissociation enthalpy (kcal/mol)
C-O   [CH3] + CC(=S)c1ccc([O])cc1   64.1
C-C   COc1ccc([C]=S)cc1 + [CH3]     82.9
C-H   [CH2]C(=S)c1ccc(OC)cc1 + [H]  85.7
C-H   [CH2]Oc1ccc(C(C)=S)cc1 + [H]  98.0
C-C   COc1cc[c]cc1 + C[C]=S         101.4
C-O   C[O] + CC(=S)c1cc[c]cc1       103.2
C-H   COc1c[c]c(C(C)=S)cc1 + [H]    111.1
C-H   COc1[c]cc(C(C)=S)cc1 + [H]    112.4

C#Cc1cc2cccc(C#N)c2[nH]1:

bond  radicals formed                   bond dissociation enthalpy (kcal/mol)
N-H   C#CC1=Cc2cccc(C#N)c2[N]1 + [H]    97.1
C-H   C#Cc1cc2[c]ccc(C#N)c2[nH]1 + [H]  113.6
C-H   C#Cc1cc2c[c]cc(C#N)c2[nH]1 + [H]  113.8
C-H   C#Cc1cc2cc[c]c(C#N)c2[nH]1 + [H]  114.8
C-H   C#Cc1[c]c2cccc(C#N)c2[nH]1 + [H]  121.0
C-H   [C]#Cc1cc2cccc(C#N)c2[nH]1 + [H]  126.2
C-C   C#Cc1cc2ccc[c]c2[nH]1 + [C]#N     136.2
C-C   [C]#C + N#Cc1cccc2c[c][nH]c12     146.9

CC(C)C(C)C[N+](=O)[O-]:

bond  radicals formed                   bond dissociation enthalpy (kcal/mol)
C-N   [CH2]C(C)C(C)C + O=[N+][O-]       62.5
C-C   C[CH]C + C[CH]C[N+](=O)[O-]       85.5
C-C   [CH3] + C[CH]C(C)C[N+](=O)[O-]    87.6
C-C   CC(C)[CH]C[N+](=O)[O-] + [CH3]    88.2
C-C   C[CH]C(C)C + [CH2][N+](=O)[O-]    89.0
C-H   C[C](C[N+](=O)[O-])C(C)C + [H]    95.8
C-H   C[C](C)C(C)C[N+](=O)[O-] + [H]    96.0
C-H   CC(C)C(C)[CH][N+](=O)[O-] + [H]   96.7
C-H   [CH2]C(C)C(C)C[N+](=O)[O-] + [H]  101.3
C-H   [CH2]C(C[N+](=O)[O-])C(C)C + [H]  101.7

CC(=O)CS(=O)(=O)NCC(=O)O:

bond  radicals formed                     bond dissociation enthalpy (kcal/mol)
C-S   [CH2]C(C)=O + O=C(O)CN[S](=O)=O     68.0
N-S   CC(=O)C[S](=O)=O + [NH]CC(=O)O      76.4
C-C   C[C]=O + [CH2]S(=O)(=O)NCC(=O)O     84.8
C-C   [CH3] + O=[C]CS(=O)(=O)NCC(=O)O     86.3
C-N   CC(=O)CS([NH])(=O)=O + [CH2]C(=O)O  86.6
C-H   CC(=O)CS(=O)(=O)N[CH]C(=O)O + [H]   87.1
C-C   [CH2]NS(=O)(=O)CC(C)=O + O=[C]O     87.1
C-H   [CH2]C(=O)CS(=O)(=O)NCC(=O)O + [H]  96.4
C-H   CC(=O)[CH]S(=O)(=O)NCC(=O)O + [H]   98.4
N-H   CC(=O)CS(=O)(=O)[N]CC(=O)O + [H]    107.4
C-O   CC(=O)CS(=O)(=O)NC[C]=O + [OH]      109.8
O-H   CC(=O)CS(=O)(=O)NCC([O])=O + [H]    112.3

Nc1nc(=O)[nH]cc1CF:

bond  radicals formed              bond dissociation enthalpy (kcal/mol)
C-H   Nc1nc(=O)[nH]cc1[CH]F + [H]  90.7
C-F   [CH2]c1c[nH]c(=O)nc1N + [F]  100.8
N-H   NC1=NC(=O)[N]C=C1CF + [H]    103.0
C-C   Nc1[c]c[nH]c(=O)n1 + [CH2]F  108.7
C-N   [NH2] + O=c1n[c]c(CF)c[nH]1  108.7
N-H   [NH]c1nc(=O)[nH]cc1CF + [H]  112.2
C-H   Nc1nc(=O)[nH][c]c1CF + [H]   112.3

CSSCCC(=O)O:

bond  radicals formed         bond dissociation enthalpy (kcal/mol)
C-S   [CH3] + O=C(O)CCS[S]    58.6
C-S   CS[S] + [CH2]CC(=O)O    59.0
S-S   C[S] + O=C(O)CC[S]      65.1
C-C   [CH2]SSC + [CH2]C(=O)O  80.7
C-C   [CH2]CSSC + O=[C]O      91.8
C-H   CSSC[CH]C(=O)O + [H]    92.5
C-H   CSS[CH]CC(=O)O + [H]    94.3
C-H   [CH2]SSCCC(=O)O + [H]   95.5
C-O   CSSCC[C]=O + [OH]       109.2
O-H   CSSCCC([O])=O + [H]     110.0

COC(=O)N1CCC(OC(C)=O)CC1=O:

bond  radicals formed                         bond dissociation enthalpy (kcal/mol)
C-O   [CH3] + CC(=O)OC1CCN(C([O])=O)C(=O)C1   82.7
C-O   COC(=O)N1CC[CH]CC1=O + CC([O])=O        88.7
C-H   COC(=O)N1CCC(OC(C)=O)[CH]C1=O + [H]     94.7
C-C   COC(=O)N1CCC(O[C]=O)CC1=O + [CH3]       94.9
C-H   COC(=O)N1[CH]CC(OC(C)=O)CC1=O + [H]     95.3
C-O   C[O] + CC(=O)OC1CCN([C]=O)C(=O)C1       96.1
C-N   CO[C]=O + CC(=O)OC1CC[N]C(=O)C1         97.5
C-H   [CH2]C(=O)OC1CCN(C(=O)OC)C(=O)C1 + [H]  98.7
C-H   COC(=O)N1CC[C](OC(C)=O)CC1=O + [H]      98.9
C-H   [CH2]OC(=O)N1CCC(OC(C)=O)CC1=O + [H]    99.7
C-H   COC(=O)N1C[CH]C(OC(C)=O)CC1=O + [H]     100.1
C-O   COC(=O)N1CCC([O])CC1=O + C[C]=O         101.8